Computed reaction enthalpies from bond strengths (isolated molecules, 298.15 K, bond dissociation enthalpies in kJ/mol, ±1.9 kJ/mol)

C[Si](C)(C)N1CC1F + chlorine, ClCl -> hydrogen chloride, Cl + C[Si](C)(CCl)N1CC1F: ΔH -108.4 kJ/mol
  broken: H-C in C[Si](C)(C)N1CC1F 422.8, Cl-Cl in chlorine, ClCl 242.0
  formed: H-Cl in hydrogen chloride, Cl 431.1, C-Cl in C[Si](C)(CCl)N1CC1F 342.1

CC#CC(C)=O + hydrogen chloride, Cl -> CC#CC(=O)Cl + methane, C: ΔH 8.3 kJ/mol
  broken: C-C in CC#CC(C)=O 349.6, Cl-H in hydrogen chloride, Cl 431.1
  formed: C-Cl in CC#CC(=O)Cl 334.4, C-H in methane, C 438.0

C=CC(O)C(N)=O + hydrogen chloride, Cl -> NC(=O)Cl + allyl alcohol, C=CCO: ΔH 38.7 kJ/mol
  broken: C-C in C=CC(O)C(N)=O 293.6, Cl-H in hydrogen chloride, Cl 431.1
  formed: C-Cl in NC(=O)Cl 353.2, C-H in allyl alcohol, C=CCO 332.8

O=CC(=O)CCO + hydrogen, [H][H] -> glyoxal, O=CC=O + ethanol, CCO: ΔH -0.8 kJ/mol
  broken: C-C in O=CC(=O)CCO 356.7, H-H in hydrogen, [H][H] 435.4
  formed: C-H in glyoxal, O=CC=O 366.6, C-H in ethanol, CCO 426.3

C=Cc1nnn[nH]1 + water, O -> vinyl alcohol, C=CO + c1nnn[nH]1: ΔH 57.5 kJ/mol
  broken: C-C in C=Cc1nnn[nH]1 527.0, O-H in water, O 496.4
  formed: C-O in vinyl alcohol, C=CO 458.8, C-H in c1nnn[nH]1 507.1